Computed proton affinities (isolated molecules, 298.15 K, ±0.4 kcal/mol):

COCC1COC1=O:

| ion formed | atom | proton affinity (kcal/mol) |
| --- | --- | --- |
| COCC1COC1=[OH+] | O | 196.4 |
| C[OH+]CC1COC1=O | O | 194.5 |

SC1CC1:

| ion formed | atom | proton affinity (kcal/mol) |
| --- | --- | --- |
| [SH2+]C1CC1 | S | 189.4 |